Calculated reaction enthalpies from bond strengths (isolated molecules, 298.15 K, bond dissociation enthalpies in kJ/mol, ±2 kJ/mol)

CC(=O)c1ccc(Br)[nH]1 + chlorine (ClCl) → O=C(CCl)c1ccc(Br)[nH]1 + hydrogen chloride (Cl); broken C-H in CC(=O)c1ccc(Br)[nH]1 403, Cl-Cl in chlorine (ClCl) 242; formed C-Cl in O=C(CCl)c1ccc(Br)[nH]1 314, H-Cl in hydrogen chloride (Cl) 431; ΔH 645 - 745 = -100 kJ/mol

CC(C)CN=CCC(=O)O + water (O) → O=C(O)CO + C=NCC(C)C; broken C-C in CC(C)CN=CCC(=O)O 364, O-H in water (O) 496; formed C-O in O=C(O)CO 379, C-H in C=NCC(C)C 404; ΔH 860 - 783 = 77 kJ/mol

CC(=O)NC(N)C(=O)NCc1ccco1 + chloromethane (CCl) → 2-methylfuran (Cc1ccco1) + CC(=O)NC(N)C(=O)NCCl; broken C-C in CC(=O)NC(N)C(=O)NCc1ccco1 434, C-Cl in chloromethane (CCl) 350; formed C-C in 2-methylfuran (Cc1ccco1) 472, C-Cl in CC(=O)NC(N)C(=O)NCCl 325; ΔH 784 - 797 = -13 kJ/mol